Conformers, calculated (isolated molecules, atoms numbered as in the SMILES, hydrogens last, ±0.1 kcal/mol)

CC[C@]1(C)CCCCC[C@@]2(F)NCCC[C@@H]12:

conformer,shape,ΔE (kcal/mol)
1,C1-C2-C3-C4 -51°,0.00
2,C1-C2-C3-C4 63°,0.36
3,C1-C2-C3-C4 71°; C9 on C10 equatorial; F11 on C10 axial; C3 on C16 axial,1.94
4,C1-C2-C3-C4 -54°,2.29
5,C1-C2-C3-C4 168°; C9 on C10 axial; F11 on C10 equatorial; C3 on C16 equatorial,3.10

CC[C@]1(C)CCCCc2ncc(C(C)(C)C[Si](C)(C)C)c(N)c21:

conformer,shape,ΔE (kcal/mol)
1,C1-C2-C3-C4 -166°; C11-C12-C13-C14 -117°; C12-C13-C16-Si17 -47°; C13-C16-Si17-C18 -56°; C12-C21-N22-H58 -24°,0.00
2,C1-C2-C3-C4 55°; C11-C12-C13-C14 117°; C12-C13-C16-Si17 47°; C13-C16-Si17-C18 -69°; C12-C21-N22-H58 23°,0.85
3,C1-C2-C3-C4 -153°; C11-C12-C13-C14 -122°; C12-C13-C16-Si17 -173°; C13-C16-Si17-C18 -165°; C12-C21-N22-H58 -28°,3.41
4,C1-C2-C3-C4 -177°; C11-C12-C13-C14 -138°; C12-C13-C16-Si17 -67°; C13-C16-Si17-C18 33°; C12-C21-N22-H58 150°,4.80

CC[C@]1(C)Cc2c([N+](=O)[O-])cnc(O)c2[C@H](C)O1:

conformer,shape,ΔE (kcal/mol)
1,C1-C2-C3-C4 -56°; C6-C7-N8-O9 -28°; N12-C13-O14-H30 1°,0.00
2,C1-C2-C3-C4 66°; C6-C7-N8-O9 -29°; N12-C13-O14-H30 0°,0.24
3,C1-C2-C3-C4 -176°; C6-C7-N8-O9 -29°; N12-C13-O14-H30 0°,0.27

CC[C@]1(C)OCCCC[C@]1(C(=O)Oc1nccnn1)S(N)(=O)=O:

conformer,shape,ΔE (kcal/mol)
1,C1-C2-C3-C4 59°; C9-C10-C11-O12 -164°; C10-C11-O13-C14 176°; C11-O13-C14-N15 94°; C9-C10-S20-N21 168°; hydrogen bond N21-H···O12 2.06 Å,0.00
2,C1-C2-C3-C4 57°; C9-C10-C11-O12 -126°; C10-C11-O13-C14 176°; C11-O13-C14-N15 -83°; C9-C10-S20-N21 64°,1.73
3,C1-C2-C3-C4 58°; C9-C10-C11-O12 7°; C10-C11-O13-C14 -179°; C11-O13-C14-N15 -102°; C9-C10-S20-N21 171°,2.13
4,C1-C2-C3-C4 65°; C9-C10-C11-O12 163°; C10-C11-O13-C14 -165°; C11-O13-C14-N15 -102°; C9-C10-S20-N21 74°; hydrogen bond N21-H···N19 2.24 Å,2.52
5,C1-C2-C3-C4 56°; C9-C10-C11-O12 -139°; C10-C11-O13-C14 175°; C11-O13-C14-N15 -82°; C9-C10-S20-N21 179°; hydrogen bond N21-H···O12 2.28 Å,3.48